## Bond lengths and angles (computed, isolated molecules, atoms numbered as in the SMILES, hydrogens last)

### C#CC[C@@H]1C=CCC[C@H]1Oc1ccccc1

| bond | length (Å) |
| --- | --- |
| C1#C2 | 1.206 |
| C2-C3 | 1.462 |
| C3-C4 | 1.537 |
| C4-C5 | 1.505 |
| C5=C6 | 1.334 |
| C6-C7 | 1.501 |
| C7-C8 | 1.525 |
| C8-C9 | 1.518 |
| C9-O10 | 1.425 |
| O10-C11 | 1.362 |
| C11:C12 | 1.393 |
| C12:C13 | 1.394 |
| C13:C14 | 1.386 |
| C14:C15 | 1.394 |
| C15:C16 | 1.385 |
| C9-C4 | 1.519 |
| C16:C11 | 1.396 |

| angle | value (degrees) |
| --- | --- |
| C1-C2-C3 | 178.4 |
| C2-C3-C4 | 112.9 |
| C3-C4-C5 | 111.5 |
| C3-C4-C9 | 111.7 |
| C5-C4-C9 | 110.3 |
| C4-C5-C6 | 123.9 |
| C5-C6-C7 | 123.1 |
| C6-C7-C8 | 111.2 |
| C7-C8-C9 | 109.8 |
| C8-C9-O10 | 111.7 |
| C8-C9-C4 | 110.5 |
| O10-C9-C4 | 106.3 |
| C9-O10-C11 | 118.7 |
| O10-C11-C12 | 124.9 |

### C#CC[C@@H]1C=CCC[C@@H]1[S@@](C)=O

| bond | length (Å) |
| --- | --- |
| C1#C2 | 1.205 |
| C2-C3 | 1.461 |
| C3-C4 | 1.543 |
| C4-C5 | 1.505 |
| C5=C6 | 1.335 |
| C6-C7 | 1.500 |
| C7-C8 | 1.526 |
| C8-C9 | 1.524 |
| C9-S10 | 1.819 |
| S10-C11 | 1.795 |
| S10=O12 | 1.485 |
| C9-C4 | 1.534 |

| angle | value (degrees) |
| --- | --- |
| C1-C2-C3 | 178.8 |
| C2-C3-C4 | 111.8 |
| C3-C4-C5 | 111.0 |
| C3-C4-C9 | 113.5 |
| C5-C4-C9 | 109.1 |
| C4-C5-C6 | 124.1 |
| C5-C6-C7 | 123.7 |
| C6-C7-C8 | 111.6 |
| C7-C8-C9 | 109.2 |
| C8-C9-S10 | 111.9 |
| C8-C9-C4 | 111.5 |
| S10-C9-C4 | 109.8 |
| C9-S10-C11 | 97.0 |
| C9-S10-O12 | 106.6 |

### C#CC[C@@H]1C=CCC[C@H]1[S@](C)=O

| bond | length (Å) |
| --- | --- |
| C1#C2 | 1.206 |
| C2-C3 | 1.462 |
| C3-C4 | 1.543 |
| C4-C5 | 1.504 |
| C5=C6 | 1.333 |
| C6-C7 | 1.498 |
| C7-C8 | 1.523 |
| C8-C9 | 1.526 |
| C9-S10 | 1.826 |
| S10-C11 | 1.796 |
| S10=O12 | 1.486 |
| C9-C4 | 1.533 |

| angle | value (degrees) |
| --- | --- |
| C1-C2-C3 | 178.4 |
| C2-C3-C4 | 112.3 |
| C3-C4-C5 | 109.5 |
| C3-C4-C9 | 111.7 |
| C5-C4-C9 | 111.7 |
| C4-C5-C6 | 125.0 |
| C5-C6-C7 | 122.5 |
| C6-C7-C8 | 110.5 |
| C7-C8-C9 | 110.6 |
| C8-C9-S10 | 107.9 |
| C8-C9-C4 | 112.1 |
| S10-C9-C4 | 108.8 |
| C9-S10-C11 | 96.9 |
| C9-S10-O12 | 109.1 |

### C#CC[C@@H]1C=CCC[C@@H]1c1ccc(C#N)cc1

| bond | length (Å) |
| --- | --- |
| C1#C2 | 1.205 |
| C2-C3 | 1.461 |
| C3-C4 | 1.541 |
| C4-C5 | 1.504 |
| C5=C6 | 1.335 |
| C6-C7 | 1.500 |
| C7-C8 | 1.524 |
| C8-C9 | 1.526 |
| C9-C10 | 1.509 |
| C10:C11 | 1.395 |
| C11:C12 | 1.389 |
| C12:C13 | 1.394 |
| C13-C14 | 1.434 |
| C14#N15 | 1.158 |
| C13:C16 | 1.397 |
| C16:C17 | 1.385 |
| C9-C4 | 1.544 |
| C17:C10 | 1.398 |

| angle | value (degrees) |
| --- | --- |
| C1-C2-C3 | 178.4 |
| C2-C3-C4 | 111.9 |
| C3-C4-C5 | 111.0 |
| C3-C4-C9 | 112.9 |
| C5-C4-C9 | 110.3 |
| C4-C5-C6 | 123.8 |
| C5-C6-C7 | 123.6 |
| C6-C7-C8 | 111.6 |
| C7-C8-C9 | 109.9 |
| C8-C9-C10 | 114.8 |
| C8-C9-C4 | 110.4 |
| C10-C9-C4 | 111.5 |
| C9-C10-C11 | 122.6 |
| C9-C10-C17 | 119.0 |

### C#CC[C@@H]1C=CCC[C@H]1c1ccc(C#N)cc1

| bond | length (Å) |
| --- | --- |
| C1#C2 | 1.206 |
| C2-C3 | 1.462 |
| C3-C4 | 1.538 |
| C4-C5 | 1.504 |
| C5=C6 | 1.334 |
| C6-C7 | 1.500 |
| C7-C8 | 1.523 |
| C8-C9 | 1.530 |
| C9-C10 | 1.506 |
| C10:C11 | 1.398 |
| C11:C12 | 1.386 |
| C12:C13 | 1.397 |
| C13-C14 | 1.434 |
| C14#N15 | 1.158 |
| C13:C16 | 1.395 |
| C16:C17 | 1.388 |
| C9-C4 | 1.535 |
| C17:C10 | 1.395 |

| angle | value (degrees) |
| --- | --- |
| C1-C2-C3 | 178.9 |
| C2-C3-C4 | 113.1 |
| C3-C4-C5 | 111.0 |
| C3-C4-C9 | 112.0 |
| C5-C4-C9 | 110.8 |
| C4-C5-C6 | 123.9 |
| C5-C6-C7 | 123.2 |
| C6-C7-C8 | 111.5 |
| C7-C8-C9 | 110.5 |
| C8-C9-C10 | 112.7 |
| C8-C9-C4 | 109.5 |
| C10-C9-C4 | 111.5 |
| C9-C10-C11 | 121.1 |
| C9-C10-C17 | 120.4 |

### C#CC[C@@H]1C=CCC[C@H]1c1ccc(N)cc1

| bond | length (Å) |
| --- | --- |
| C1#C2 | 1.206 |
| C2-C3 | 1.462 |
| C3-C4 | 1.538 |
| C4-C5 | 1.504 |
| C5=C6 | 1.334 |
| C6-C7 | 1.500 |
| C7-C8 | 1.523 |
| C8-C9 | 1.530 |
| C9-C10 | 1.507 |
| C10:C11 | 1.396 |
| C11:C12 | 1.388 |
| C12:C13 | 1.396 |
| C13-N14 | 1.399 |
| C13:C15 | 1.394 |
| C15:C16 | 1.390 |
| C9-C4 | 1.534 |
| C16:C10 | 1.393 |

| angle | value (degrees) |
| --- | --- |
| C1-C2-C3 | 178.8 |
| C2-C3-C4 | 113.0 |
| C3-C4-C5 | 110.9 |
| C3-C4-C9 | 111.7 |
| C5-C4-C9 | 111.4 |
| C4-C5-C6 | 123.9 |
| C5-C6-C7 | 123.1 |
| C6-C7-C8 | 111.5 |
| C7-C8-C9 | 110.7 |
| C8-C9-C10 | 112.8 |
| C8-C9-C4 | 109.6 |
| C10-C9-C4 | 111.8 |
| C9-C10-C11 | 121.5 |
| C9-C10-C16 | 120.9 |